Bonds broken and formed, computed (isolated molecules, 298.15 K, bond dissociation enthalpies in kJ/mol, ±2 kJ/mol):

CN(C)C=CC(F)F + methane, C -> CC(=CN(C)C)C(F)F + hydrogen, [H][H]: ΔH 61 kJ/mol
  broken: C-H in CN(C)C=CC(F)F 477, C-H in methane, C 438
  formed: C-C in CC(=CN(C)C)C(F)F 419, H-H in hydrogen, [H][H] 435

CN(C)C=CC1CCC1 + chloromethane, CCl -> trimethylamine, CN(C)C + ClC=CC1CCC1: ΔH 19 kJ/mol
  broken: N-C in CN(C)C=CC1CCC1 399, C-Cl in chloromethane, CCl 350
  formed: N-C in trimethylamine, CN(C)C 330, C-Cl in ClC=CC1CCC1 400

CN(C)C=CCC#N + hydrogen bromide, Br -> N#CCC=CBr + dimethylamine, CNC: ΔH 42 kJ/mol
  broken: C-N in CN(C)C=CCC#N 407, Br-H in hydrogen bromide, Br 365
  formed: C-Br in N#CCC=CBr 337, N-H in dimethylamine, CNC 393